Calculated electron affinities of radicals (gas phase, 298.15 K, ±0.4 kcal/mol):

radical: anion; electron affinity (kcal/mol)
[C]#CC(C)C#N: [C-]#CC(C)C#N; 80.1
C#C[C](C)C#N: C#C[C-](C)C#N; 42.8
C=C(C)[C](C#N)CC#N: C=C(C)[C-](C#N)CC#N; 52.4
C=C(C)C(C#N)[CH]C#N: C=C(C)C(C#N)[CH-]C#N; 50.3
C=C(C)[C](C)C#N: C=C(C)[C-](C)C#N; 38.0